Calculated conformers (gas phase, atoms numbered as in the SMILES, hydrogens last, ±0.1 kcal/mol)

**Brc1ccc(Cc2ccccc2)[nH]1**

conformer	shape	relative energy (kcal/mol)
1	C4-C5-C6-C7 140°; C5-C6-C7-C8 -68°	0.00
2	C4-C5-C6-C7 6°; C5-C6-C7-C8 75°	1.02
3	C4-C5-C6-C7 65°; C5-C6-C7-C8 74°	2.15

**C#CCc1ccc(-c2ccc(C#N)cc2)[nH]1**

conformer	shape	relative energy (kcal/mol)
1	C2-C3-C4-C5 164°; C6-C7-C8-C9 162°	0.00
2	C2-C3-C4-C5 -178°; C6-C7-C8-C9 17°	0.03
3	C2-C3-C4-C5 -163°; C6-C7-C8-C9 176°	0.15

**C#CCc1ccc(-c2ccc(Cl)cc2)[nH]1**

conformer	shape	relative energy (kcal/mol)
1	C2-C3-C4-C5 -158°; C6-C7-C8-C9 -156°	0.00
2	C2-C3-C4-C5 175°; C6-C7-C8-C9 23°	0.08
3	C2-C3-C4-C5 -162°; C6-C7-C8-C9 -18°	0.11

**C#CCc1ccc(C(F)(F)F)[nH]1**

conformer	shape	relative energy (kcal/mol)
1	C2-C3-C4-C5 -169°; C6-C7-C8-F9 -4°	0.00
2	C2-C3-C4-C5 -163°; C6-C7-C8-F9 9°	0.00

**C#CCc1ccc(C(N)=O)[nH]1**

conformer	shape	relative energy (kcal/mol)
1	C2-C3-C4-C5 -168°; C6-C7-C8-N9 0°; C7-C8-N9-H17 15°	0.00
2	C2-C3-C4-C5 6°; C6-C7-C8-N9 1°; C7-C8-N9-H17 180°	0.81
3	C2-C3-C4-C5 -165°; C6-C7-C8-N9 -164°; C7-C8-N9-H17 172°	4.19

**C#CCc1ccc([C@H]2CO2)[nH]1**

conformer	shape	relative energy (kcal/mol)
1	C2-C3-C4-C5 152°; C6-C7-C8-C9 131°	0.00
2	C2-C3-C4-C5 -155°; C6-C7-C8-C9 128°	0.05
3	C2-C3-C4-C5 156°; C6-C7-C8-C9 -52°	2.28
4	C2-C3-C4-C5 -156°; C6-C7-C8-C9 -49°	2.32
5	C2-C3-C4-C5 -163°; C6-C7-C8-C9 -55°	2.33